# Reaction thermochemistry, computed (isolated molecules, 298.15 K, ±2 kJ/mol)

reaction	type	ΔH (kJ/mol)	ΔG (kJ/mol)	log10 K
[N-]=[N+]=NC=CC(N)=O + C#C -> NC(=O)C=Cn1ccnn1	addition of acetylene to the azide	-265.6	-211.0	37.0
[N-]=[N+]=NC=CC(N)=O + O -> [N-]=[N+]=NC(O)CC(N)=O	addition of water to the C=C bond	-56.6	-3.5	0.6
[N-]=[N+]=NC=CC(N)=O + Br -> [N-]=[N+]=NCC(Br)C(N)=O	addition of hydrogen bromide to the C=C bond	-43.5	6.2	-1.1
[N-]=[N+]=NC=CC(N)=O + Cl -> [N-]=[N+]=NCC(Cl)C(N)=O	addition of hydrogen chloride to the C=C bond	-36.4	12.4	-2.2
[N-]=[N+]=NC=CC1CO1 + [H][H] -> NC=CC1CO1 + N#N	reduction of the azide with hydrogen	-335.1	-340.4	59.6
[N-]=[N+]=NC=CC1CO1 + C#C -> C(=Cn1ccnn1)C1CO1	addition of acetylene to the azide	-266.9	-213.4	37.4
[N-]=[N+]=NC=CC1CO1 + Br -> [N-]=[N+]=NCC(Br)C1CO1	addition of hydrogen bromide to the C=C bond	-53.2	-7.7	1.3
[N-]=[N+]=NC=CC1CO1 + Cl -> [N-]=[N+]=NCC(Cl)C1CO1	addition of hydrogen chloride to the C=C bond	-47.3	-2.0	0.3
[N-]=[N+]=NC=CCl + Cl -> [N-]=[N+]=NCC(Cl)Cl	addition of hydrogen chloride to the C=C bond	-45.9	-0.9	0.2
[N-]=[N+]=NC=CCl + Br -> [N-]=[N+]=NCC(Cl)Br	addition of hydrogen bromide to the C=C bond	-52.7	-7.4	1.3
[N-]=[N+]=NC=CCl + O -> [N-]=[N+]=NC(O)CCl	addition of water to the C=C bond	-59.0	-11.2	2.0
[N-]=[N+]=NC=CCl + C#C -> ClC=Cn1ccnn1	addition of acetylene to the azide	-265.4	-211.7	37.1
[N-]=[N+]=NC=C[N+](=O)[O-] + Br -> [N-]=[N+]=NCC(Br)[N+](=O)[O-]	addition of hydrogen bromide to the C=C bond	-41.0	3.6	-0.6
[N-]=[N+]=NC=C[N+](=O)[O-] + C#C -> O=[N+]([O-])C=Cn1ccnn1	addition of acetylene to the azide	-260.3	-207.4	36.3
[N-]=[N+]=NC=C[N+](=O)[O-] + Cl -> [N-]=[N+]=NC(Cl)C[N+](=O)[O-]	addition of hydrogen chloride to the C=C bond	-50.5	-6.6	1.2
[N-]=[N+]=NC=C[N+](=O)[O-] + O -> [N-]=[N+]=NC(O)C[N+](=O)[O-]	addition of water to the C=C bond	-56.6	-8.3	1.5
[N-]=[N+]=NC=C[SiH3] + BrBr -> [N-]=[N+]=NC(Br)C([SiH3])Br	addition of bromine to the C=C bond	-91.0	-43.1	7.6
[N-]=[N+]=NC=C[SiH3] + [H][H] -> NC=C[SiH3] + N#N	reduction of the azide with hydrogen	-335.2	-342.4	60.0
[N-]=[N+]=NC=C[SiH3] + Br -> [N-]=[N+]=NCC([SiH3])Br	addition of hydrogen bromide to the C=C bond	-43.5	1.5	-0.3
[N-]=[N+]=NC=C[SiH3] + C=CC=C -> [N-]=[N+]=NC1CC=CCC1[SiH3]	Diels-Alder reaction with 1,3-butadiene	-148.6	-86.3	15.1
C#CC(C=C)NC=C + O -> C#CC(NC=C)C(C)O	addition of water to the C=C bond	-62.6	-16.2	2.8
C#CC(C=C)NC=C + Br -> C#CC(NC=C)C(C)Br	addition of hydrogen bromide to the C=C bond	-82.7	-36.9	6.5
C#CC(C=C)NC=C + C=CC=C -> C#CC(NC=C)C1CC=CCC1	Diels-Alder reaction with 1,3-butadiene	-170.3	-108.8	19.1
C#CC(C=C)NC=C + [H][H] -> C=CNC(C=C)C=C	hydrogenation of the C#C bond to C=C	-173.7	-136.2	23.9
C#CCC(C=C)NC=C + O -> C#CCC(CCO)NC=C	addition of water to the C=C bond	-44.4	2.3	-0.4
C#CCC(C=C)NC=C + C -> C#C + C=CNC(C=C)CC	exchange of groups with methane	32.4	30.5	-5.4
C#CCC(C=C)NC=C + C -> C#CCCNC=C + C=CC	exchange of groups with methane	16.6	6.1	-1.1
C#CCC(C=C)NC=C + ClCl -> C#CC(Cl)C(C=C)NC=C + Cl	chlorination of a saturated carbon	-108.1	-107.4	18.8
C=CC(C=O)NC=CO + C=CC=C -> C=CC(C=O)NC1CC=CCC1O	Diels-Alder reaction with 1,3-butadiene	-152.4	-90.1	15.8
C=CC(C=O)NC=CO + [H][H] -> CCC(C=O)NC=CO	hydrogenation of the C=C bond	-125.8	-90.0	15.8
C=CC(C=O)NC=CO + BrBr -> O=CC(NC=CO)C(Br)CBr	addition of bromine to the C=C bond	-125.9	-73.8	12.9
C=CC(C=O)NC=CO + [H][H] -> C=CC(CO)NC=CO	hydrogenation of the C=O bond	-72.1	-35.0	6.1